# Enthalpies of isomers of C19H16N2O2 (computed, gas phase, 298.15 K, ±4 kJ/mol)

| isomer | ΔH relative to the lowest isomer listed (kJ/mol) |
| --- | --- |
| CCc1cccc2[nH]cc(OC(=O)c3cccc4cc[nH]c34)c12 | 0 |
| O=C(Oc1ccc2ccccc2c1)[C@H]1CCCc2cncnc21 | 15 |
| CC(=O)c1ccccc1Nc1cc(/C=N/O)c2ccccc2c1 | 176 |
| O=C(Oc1cnccn1)c1ccc(CCc2ccccc2)cc1 | 70 |
| C=Cc1cc2ccccc2cc1OC#C[C@H]1CN[C@H](O)[C@H]1C#N | 366 |